# Bond dissociation enthalpies (calculated, gas phase, 298.15 K, some bonds left out, ±0.5 kcal/mol)

## NC(=O)C1CCCCN1

bond: radicals formed | bond dissociation enthalpy (kcal/mol)
N-H: [NH]C(=O)C1CCCCN1 + hydrogen atom, [H] | 114.6
C-H: NC(=O)C1[CH]CCCN1 + hydrogen atom, [H] | 100.2
C-H: NC(=O)C1CC[CH]CN1 + hydrogen atom, [H] | 99.9
C-N: amino radical, [NH2] + O=[C]C1CCCCN1 | 99.6
C-H: NC(=O)C1C[CH]CCN1 + hydrogen atom, [H] | 99.2
N-H: NC(=O)C1CCCC[N]1 + hydrogen atom, [H] | 93.6
C-H: NC(=O)C1CCC[CH]N1 + hydrogen atom, [H] | 92.9
C-C: N[C]=O + [CH]1CCCCN1 | 81.8

## NC1CCCC(C=O)N1

N-H: [NH]C1CCCC(C=O)N1 + hydrogen atom, [H] | 102.2
C-H: NC1[CH]CCC(C=O)N1 + hydrogen atom, [H] | 101.4
C-H: NC1C[CH]CC(C=O)N1 + hydrogen atom, [H] | 99.0
N-H: NC1CCCC(C=O)[N]1 + hydrogen atom, [H] | 94.9
C-H: N[C]1CCCC(C=O)N1 + hydrogen atom, [H] | 90.6
C-H: NC1CCCC([C]=O)N1 + hydrogen atom, [H] | 88.1
C-N: amino radical, [NH2] + O=CC1CCC[CH]N1 | 84.0
C-C: NC1CCC[CH]N1 + formyl radical, [CH]=O | 75.9